Torsional profiles (computed, isolated molecules, the rest relaxed at each angle, atoms numbered as in the SMILES, hydrogens last, ±0.4 kJ/mol):

N#Cc1ccc([C@@H](C#N)CF)cc1

| C6-C7-C10-F11 angle (degrees) | energy (kJ/mol) |
| --- | --- |
| -165 | 6 |
| -150 | 14 |
| -135 | 22 |
| -120 | 25 |
| -105 | 21 |
| -90 | 12 |
| -75 | 6 |
| -60 | 3 |
| -45 | 6 |
| -30 | 13 |
| -15 | 20 |
| 0 | 23 |
| 15 | 19 |
| 30 | 11 |
| 45 | 4 |
| 60 | 0 |
| 75 | 1 |
| 90 | 7 |
| 105 | 12 |
| 120 | 15 |
| 135 | 12 |
| 150 | 6 |
| 165 | 2 |
| 180 | 2 |

CC(=S)CN

| C1-C2-C4-N5 angle (degrees) | energy (kJ/mol) |
| --- | --- |
| -165 | 1 |
| -150 | 7 |
| -135 | 10 |
| -120 | 13 |
| -105 | 13 |
| -90 | 11 |
| -75 | 9 |
| -60 | 9 |
| -45 | 9 |
| -30 | 10 |
| -15 | 12 |
| 0 | 14 |
| 15 | 12 |
| 30 | 10 |
| 45 | 9 |
| 60 | 9 |
| 75 | 9 |
| 90 | 11 |
| 105 | 13 |
| 120 | 13 |
| 135 | 10 |
| 150 | 7 |
| 165 | 1 |
| 180 | 0 |

[C-]#[N+]CC(N)=O

| N2-C3-C4-N5 angle (degrees) | energy (kJ/mol) |
| --- | --- |
| -165 | 18 |
| -150 | 19 |
| -135 | 20 |
| -120 | 20 |
| -105 | 20 |
| -90 | 18 |
| -75 | 15 |
| -60 | 11 |
| -45 | 6 |
| -30 | 3 |
| -15 | 1 |
| 0 | 0 |
| 15 | 1 |
| 30 | 3 |
| 45 | 6 |
| 60 | 11 |
| 75 | 15 |
| 90 | 18 |
| 105 | 20 |
| 120 | 20 |
| 135 | 20 |
| 150 | 19 |
| 165 | 18 |
| 180 | 18 |

C=CN(C)CC#N

| C2-N3-C5-C6 angle (degrees) | energy (kJ/mol) |
| --- | --- |
| -165 | 5 |
| -150 | 5 |
| -135 | 8 |
| -120 | 10 |
| -105 | 7 |
| -90 | 2 |
| -75 | 0 |
| -60 | 2 |
| -45 | 8 |
| -30 | 12 |
| -15 | 16 |
| 0 | 20 |
| 15 | 16 |
| 30 | 12 |
| 45 | 8 |
| 60 | 2 |
| 75 | 0 |
| 90 | 2 |
| 105 | 7 |
| 120 | 10 |
| 135 | 8 |
| 150 | 5 |
| 165 | 5 |
| 180 | 8 |

O=C1C[C@@H]1C1CC1

| C3-C4-C5-C6 angle (degrees) | energy (kJ/mol) |
| --- | --- |
| -165 | 8 |
| -150 | 11 |
| -135 | 13 |
| -120 | 12 |
| -105 | 8 |
| -90 | 4 |
| -75 | 1 |
| -60 | 0 |
| -45 | 2 |
| -30 | 7 |
| -15 | 14 |
| 0 | 17 |
| 15 | 13 |
| 30 | 8 |
| 45 | 4 |
| 60 | 4 |
| 75 | 5 |
| 90 | 7 |
| 105 | 9 |
| 120 | 10 |
| 135 | 10 |
| 150 | 8 |
| 165 | 6 |
| 180 | 6 |